Computed positions (Å), displacements from the relaxed shape (Å), forces (eV/Å, ±0.009) and work on the way back, half of force times distance (eV), a distorted molecule. Atoms in the order of the SMILES, hydrogens last

CS(=O)(=O)c1cc(C2CCC2)n[nH]1

| atom | x (Å) | y (Å) | z (Å) | dx (Å) | dy (Å) | dz (Å) | Fx (eV/Å) | Fy (eV/Å) | Fz (eV/Å) | work (eV) |
| --- | --- | --- | --- | --- | --- | --- | --- | --- | --- | --- |
| C1 | 3.872 | -0.737 | -0.127 | -0.054 | -0.060 | -0.140 | 4.535 | 2.543 | 10.513 | 0.935 |
| S2 | 2.985 | -0.924 | -1.397 | 0.050 | -0.043 | 0.034 | -3.957 | -4.477 | -0.416 | 0.010 |
| O3 | 3.298 | -2.132 | -2.019 | 0.138 | 0.072 | -0.079 | -0.246 | -2.863 | -0.369 | 0.105 |
| O4 | 3.070 | 0.179 | -2.123 | -0.043 | -0.094 | 0.130 | 1.017 | 8.771 | -5.950 | 0.821 |
| C5 | 1.338 | -0.807 | -0.809 | 0.035 | 0.075 | 0.008 | 9.243 | -0.059 | -3.247 | -0.147 |
| C6 | 0.624 | 0.139 | -0.405 | 0.169 | 0.013 | 0.009 | -5.367 | 8.493 | 3.247 | 0.384 |
| C7 | -0.525 | -0.359 | 0.109 | 0.189 | 0.187 | 0.105 | -6.018 | -7.053 | -0.647 | 1.262 |
| C8 | -2.019 | -0.063 | 0.445 | -0.045 | -0.099 | -0.078 | 3.912 | -0.379 | 5.897 | 0.299 |
| C9 | -1.913 | 1.178 | 1.709 | 0.004 | 0.054 | 0.086 | -0.394 | -0.871 | -2.381 | 0.127 |
| C10 | -3.151 | 1.821 | 0.918 | -0.025 | 0.017 | -0.030 | 2.796 | 0.188 | -0.577 | 0.025 |
| C11 | -2.670 | 0.857 | -0.355 | 0.085 | -0.197 | -0.007 | -1.493 | 8.116 | -0.856 | 0.860 |
| N12 | -0.500 | -1.889 | -0.181 | 0.081 | -0.020 | -0.043 | 0.625 | 6.135 | 2.023 | 0.080 |
| N13 | 0.738 | -1.828 | -0.585 | 0.089 | 0.222 | 0.041 | -3.440 | -14.148 | -0.681 | 1.737 |
| H14 | 3.701 | -1.540 | 0.709 | -0.029 | -0.043 | 0.010 | 0.187 | 1.460 | -1.603 | 0.042 |
| H15 | 4.968 | -0.614 | -0.188 | 0.009 | 0.087 | 0.140 | -0.416 | -0.854 | -1.147 | 0.119 |
| H16 | 3.784 | 0.389 | 0.433 | 0.089 | 0.106 | -0.032 | -0.792 | -3.000 | -1.520 | 0.170 |
| H17 | 0.657 | 1.181 | -0.373 | 0.002 | -0.002 | 0.065 | 1.163 | 1.408 | -0.397 | 0.013 |
| H18 | -2.723 | -0.829 | 0.934 | -0.089 | -0.053 | 0.107 | 1.846 | 0.423 | -1.199 | 0.158 |
| H19 | -0.911 | 1.667 | 1.499 | 0.106 | -0.064 | -0.015 | -1.383 | -0.300 | 0.501 | 0.067 |
| H20 | -2.048 | 0.860 | 2.752 | -0.041 | 0.060 | 0.095 | 0.171 | 0.204 | -0.409 | 0.017 |
| H21 | -4.050 | 1.500 | 1.337 | 0.014 | 0.067 | -0.023 | -1.456 | -0.993 | 0.589 | 0.050 |
| H22 | -3.246 | 2.948 | 0.922 | -0.093 | 0.058 | 0.002 | 0.492 | -1.154 | -0.602 | 0.057 |
| H23 | -3.435 | 0.780 | -1.017 | 0.117 | 0.111 | -0.038 | -2.582 | -1.871 | -1.678 | 0.223 |
| H24 | -2.082 | 1.569 | -0.996 | -0.015 | -0.071 | -0.038 | 0.605 | -0.849 | 0.919 | -0.008 |
| H25 | 0.988 | -2.793 | -0.867 | 0.009 | 0.171 | 0.019 | 0.951 | 1.132 | -0.010 | -0.101 |

Sum of the work: 7.305 eV. Energy above the relaxed shape: 7.266 eV